**Bond strengths (computed, gas phase, 298.15 K, ±0.5 kcal/mol)**

C1CNC2CC2SC1

bond	radicals formed	bond dissociation enthalpy (kcal/mol)
C-H	[CH]1C2NCCCSC12 + [H] (hydrogen atom)	107.7
C-H	C1CNC2C[C]2SC1 + [H] (hydrogen atom)	98.9
C-H	C1CN[C]2CC2SC1 + [H] (hydrogen atom)	97.0
C-H	[CH]1CNC2CC2SC1 + [H] (hydrogen atom)	96.7
C-H	[CH]1CCSC2CC2N1 + [H] (hydrogen atom)	94.8
N-H	C1C[N]C2CC2SC1 + [H] (hydrogen atom)	94.5
C-H	[CH]1CCNC2CC2S1 + [H] (hydrogen atom)	93.5

CC([SiH3])OS(C)(=O)=O

bond	radicals formed	bond dissociation enthalpy (kcal/mol)
C-H	[CH2]S(=O)(=O)OC(C)[SiH3] + [H] (hydrogen atom)	105.3
C-H	[CH2]C([SiH3])OS(C)(=O)=O + [H] (hydrogen atom)	100.3
C-H	C[C]([SiH3])OS(C)(=O)=O + [H] (hydrogen atom)	92.9
Si-H	CC([SiH2])OS(C)(=O)=O + [H] (hydrogen atom)	92.7
C-C	[CH3] (methyl radical) + CS(=O)(=O)O[CH][SiH3]	85.5
C-O	C[CH][SiH3] + CS([O])(=O)=O	81.9
C-Si	C[CH]OS(C)(=O)=O + [SiH3]	79.5
C-S	CC([SiH3])O[S](=O)=O + [CH3] (methyl radical)	78.6
O-S	CC([O])[SiH3] + C[S](=O)=O	73.0